Computed enthalpies of isomers (isolated molecules, 298.15 K)

C5H11NO (±0.7 kJ/mol):

isomer	enthalpy above the lowest of these (kJ/mol)
CC/C=N\COC	16
CC/C=N/COC	0

C11H14O2 (±1 kJ/mol):

isomer	enthalpy above the lowest of these (kJ/mol)
OCCO/C=C/Cc1ccccc1	1
OCCO/C=C\Cc1ccccc1	0

C5H9FO2 (±0.8 kJ/mol):

isomer	enthalpy above the lowest of these (kJ/mol)
COOC/C=C\CF	6
COOC/C=C/CF	0

C17H19BrN4 (±1.3 kJ/mol):

isomer	enthalpy above the lowest of these (kJ/mol)
C[C@H]1CC[C@](C#N)([C@H](Br)Nc2nccc3cccc(N)c23)C1	1
C[C@H]1CC[C@](C#N)([C@@H](Br)Nc2nccc3cccc(N)c23)C1	1
C[C@H]1CC[C@@](C#N)([C@H](Br)Nc2nccc3cccc(N)c23)C1	1
C[C@H]1CC[C@@](C#N)([C@@H](Br)Nc2nccc3cccc(N)c23)C1	0

C19H28S (±1.3 kJ/mol):

isomer	enthalpy above the lowest of these (kJ/mol)
C[C@H]1Cc2ccccc2C[C@H]1CC[C@H]1CCCSCC1	9
C[C@H]1Cc2ccccc2C[C@@H]1CC[C@H]1CCCSCC1	6
C[C@H]1Cc2ccccc2C[C@@H]1CC[C@@H]1CCCSCC1	2
C[C@H]1Cc2ccccc2C[C@H]1CC[C@@H]1CCCSCC1	0

C9H17N6O4P (±1.3 kJ/mol):

isomer	enthalpy above the lowest of these (kJ/mol)
C[P@](CN)n1c(OCC/C=N\O)nnc1OCC(N)=O	6
C[P@](CN)n1c(OCC/C=N/O)nnc1OCC(N)=O	0

C10H6N4O2 (±3 kJ/mol):

isomer	enthalpy above the lowest of these (kJ/mol)
O=C(NC#Cc1ccccc1)c1nnon1	239
N#Cc1ccc(-c2cc([N+](=O)[O-])[nH]n2)cc1	148
C#Cc1ncncc1C(=O)Nc1cocn1	22
c1ccc(Oc2cnnc3ncoc23)nc1	0

C21H33NO2 (±4 kJ/mol):

isomer	enthalpy above the lowest of these (kJ/mol)
C=C[C@H]1[C@H]2[C@@H](O)CCCC[C@@]2(CO)CC[C@H]1C#C[C@@H]1CC[C@H](N)C1	275
CCO[C@H]1C[C@@H](C)C[C@H](COc2ccncc2)[C@@H]2CCCC[C@H]2C1	115
CC[C@](CN)([C@H]1CCC[C@@H]1CCCc1ccccc1)[C@H](C)C(=O)O	0